Computed conformers of NS(=O)(=O)[C@H]1CCc2ccccc21 (isolated molecules, atoms numbered as in the SMILES, hydrogens last, ±0.004 eV)

conformer: shape, relative energy (eV)
- 1: H14-N1-S2-O3 17°; N1-S2-C5-C6 -60°, 0.000
- 2: H14-N1-S2-O3 -139°; N1-S2-C5-C6 -175°, 0.012
- 3: H14-N1-S2-O3 -5°; N1-S2-C5-C6 66°, 0.030
- 4: H14-N1-S2-O3 142°; N1-S2-C5-C6 -64°, 0.037
- 5: H14-N1-S2-O3 -177°; N1-S2-C5-C6 -64°, 0.040